Relaxed molecules, calculated positions (nm). Atoms in the order of the SMILES, hydrogens last

O=[N+]([O-])[C@H]1C[C@@H]1/C=C\CF

Bonds of each atom but hydrogen, with their lengths:
O1: N2 0.1222
N2: O1 0.1222, O3 0.1223, C4 0.1463
O3: N2 0.1223
C4: N2 0.1463, C5 0.1493, C6 0.1510, H11 0.1076
C5: C4 0.1493, C6 0.1502, H12 0.1079, H13 0.1077
C6: C4 0.1510, C5 0.1502, C7 0.1474, H14 0.1079
C7: C6 0.1474, C8 0.1336, H15 0.1084
C8: C7 0.1336, C9 0.1489, H16 0.1083
C9: C8 0.1489, F10 0.1392, H17 0.1090, H18 0.1087
F10: C9 0.1392

Double bonds: O1=N2, C7=C8

C7=C8 Z: C6 and C9 on the same side

atom,x (nm),y (nm),z (nm)
O1,0.3364,0.0054,0.1439
N2,0.2608,-0.0447,0.0620
O3,0.2554,-0.1637,0.0342
C4,0.1693,0.0463,-0.0069
C5,0.1313,0.0126,-0.1473
C6,0.0310,-0.0062,-0.0371
C7,-0.0816,0.0880,-0.0240
C8,-0.2021,0.0611,0.0270
C9,-0.2469,-0.0693,0.0831
F10,-0.3674,-0.1057,0.0236
H11,0.1839,0.1479,0.0254
H12,0.1182,0.0960,-0.2145
H13,0.1754,-0.0767,-0.1883
H14,0.0164,-0.1087,-0.0066
H15,-0.0628,0.1885,-0.0600
H16,-0.2761,0.1401,0.0298
H17,-0.2656,-0.0615,0.1902
H18,-0.1759,-0.1497,0.0653

C=C(C)[C@H]1C(=O)NC(=O)[C@@H]1CC#N

Bonds of each atom but hydrogen, with their lengths:
C1: C2 0.1334, H14 0.1081, H15 0.1080
C2: C1 0.1334, C3 0.1500, C4 0.1503
C3: C2 0.1500, H16 0.1091, H17 0.1092, H18 0.1087
C4: C2 0.1503, C5 0.1525, C10 0.1537, H19 0.1093
C5: C4 0.1525, O6 0.1202, N7 0.1388
O6: C5 0.1202
N7: C5 0.1388, C8 0.1379, H20 0.1008
C8: N7 0.1379, O9 0.1204, C10 0.1523
O9: C8 0.1204
C10: C4 0.1537, C8 0.1523, C11 0.1526, H21 0.1092
C11: C10 0.1526, C12 0.1463, H22 0.1089, H23 0.1089
C12: C11 0.1463, N13 0.1156
N13: C12 0.1156

Double bonds: C1=C2, C5=O6, C8=O9
Triple bond: C12#N13

atom,x (nm),y (nm),z (nm)
C1,0.1268,0.2277,0.0046
C2,0.1200,0.0995,-0.0318
C3,0.2417,0.0171,-0.0617
C4,-0.0135,0.0314,-0.0431
C5,-0.0326,-0.0469,-0.1726
O6,-0.0008,-0.0141,-0.2838
N7,-0.0976,-0.1652,-0.1401
C8,-0.1163,-0.1848,-0.0049
O9,-0.1762,-0.2760,0.0461
C10,-0.0434,-0.0719,0.0667
C11,-0.1213,-0.0209,0.1876
C12,-0.2448,0.0466,0.1475
N13,-0.3396,0.1012,0.1102
H14,0.0374,0.2857,0.0228
H15,0.2219,0.2777,0.0158
H16,0.2416,-0.0134,-0.1664
H17,0.2448,-0.0738,-0.0013
H18,0.3324,0.0737,-0.0423
H19,-0.0925,0.1070,-0.0436
H20,-0.1308,-0.2299,-0.2099
H21,0.0499,-0.1150,0.1035
H22,-0.0603,0.0493,0.2443
H23,-0.1466,-0.1048,0.2523